**Enthalpies of homolysis (computed, isolated molecules, 298.15 K, from a machine-learned potential, ±0.5 kcal/mol)**

NCN=CCF

bond	radicals formed	enthalpy of homolysis (kcal/mol)
C-N	amino radical ([NH2]) + [CH2]N=CCF	76.6
C-N	[CH2]N + [N]=CCF	71.9
C-C	[CH]=NCN + [CH2]F	89.7
C-F	[CH2]C=NCN + fluorine atom ([F])	99.4
N-H	[NH]CN=CCF + hydrogen atom ([H])	101.7
C-H	N[CH]N=CCF + hydrogen atom ([H])	76.5
C-H	NCN=[C]CF + hydrogen atom ([H])	97.4
C-H	NCN=C[CH]F + hydrogen atom ([H])	87.4

CC(C=O)[Si](C)(C)C

bond	radicals formed	enthalpy of homolysis (kcal/mol)
C-C	methyl radical ([CH3]) + C[Si](C)(C)[CH]C=O	81.1
C-C	C[CH][Si](C)(C)C + formyl radical ([CH]=O)	82.4
C-Si	C[CH]C=O + C[Si](C)C	80.8
C-Si	CC(C=O)[Si](C)C + methyl radical ([CH3])	92.5
C-H	[CH2]C(C=O)[Si](C)(C)C + hydrogen atom ([H])	98.5
C-H	C[C](C=O)[Si](C)(C)C + hydrogen atom ([H])	88.9
C-H	CC([C]=O)[Si](C)(C)C + hydrogen atom ([H])	88.6
C-H	[CH2][Si](C)(C)C(C)C=O + hydrogen atom ([H])	101.1

C=CCOC=CCN

bond	radicals formed	enthalpy of homolysis (kcal/mol)
C-C	vinyl radical ([CH]=C) + [CH2]OC=CCN	98.4
C-O	allyl radical ([CH2]C=C) + NCC=C[O]	47.7
C-O	C=CC[O] + [CH]=CCN	100.7
C-C	[CH]=COCC=C + [CH2]N	94.3
C-N	[CH2]C=COCC=C + amino radical ([NH2])	70.0
C-H	[CH]=CCOC=CCN + hydrogen atom ([H])	111.5
C-H	C=[C]COC=CCN + hydrogen atom ([H])	109.4
C-H	C=C[CH]OC=CCN + hydrogen atom ([H])	82.5
C-H	C=CCO[C]=CCN + hydrogen atom ([H])	109.3
C-H	C=CCOC=[C]CN + hydrogen atom ([H])	110.3
C-H	C=CCOC=C[CH]N + hydrogen atom ([H])	79.8
N-H	C=CCOC=CC[NH] + hydrogen atom ([H])	100.7